**Geometry, computed (gas phase, Å, at the energy minimum)**

41
C16H24O
H 1.2747 -0.7081 -0.8991
C 0.8757 2.0480 1.7545
H 5.3278 1.5288 -1.2160
C 3.7250 -0.6299 -1.2962
H -4.0643 0.3330 -1.9400
H 5.6184 -0.2099 0.5807
C -2.6075 -0.1307 0.3387
H -3.5159 -2.5815 1.1851
H -4.8555 -1.2382 -2.0575
C -0.2385 1.3506 1.2983
C -0.0775 0.3551 0.3388
H 3.7126 2.0851 -1.6728
C 1.2002 0.0699 -0.1547
H 4.3961 2.5373 -0.1100
H 4.2074 -0.9115 1.3839
C 2.1362 1.7535 1.2571
C 4.6082 -0.0020 0.9362
O -1.0291 -1.2968 -1.0437
C -3.6313 -2.4248 0.1106
H 0.7592 2.8219 2.5002
C -5.0445 -0.4190 0.5029
H -4.9682 -0.5463 1.5841
H 3.1266 -0.3439 -2.1614
H 4.7464 -0.8021 -1.6363
C -3.9563 -0.7287 -1.7082
C -3.7915 -0.9382 -0.2037
C 3.7269 0.4614 -0.2291
H -4.5201 -2.9696 -0.2110
H 4.6744 0.7575 1.7148
H -3.1030 -1.1185 -2.2568
C -1.2269 -0.4411 -0.2034
H -5.9259 -0.9624 0.1604
H 2.9868 2.3092 1.6284
H 3.3385 -1.5720 -0.9075
C 4.3239 1.7333 -0.8416
H -1.2152 1.5894 1.6924
H -2.7903 0.9354 0.1670
C 2.3239 0.7567 0.2895
H -2.5607 -0.2479 1.4267
H -2.7665 -2.8445 -0.3967
H -5.2004 0.6411 0.2954

Structure: CC(C)(C)CC(=O)c1cccc(C(C)(C)C)c1